# Conformers (computed, gas phase, atoms numbered as in the SMILES, hydrogens last, from a machine-learned potential, ±0.1 kcal/mol)

## FCC(=S)OCc1ccc(C(F)(F)F)cc1

| conformer | shape | relative energy (kcal/mol) |
| --- | --- | --- |
| 1 | F1-C2-C3-S4 -167°; C2-C3-O5-C6 -178°; C3-O5-C6-C7 80°; O5-C6-C7-C8 -130°; C9-C10-C11-F12 -23° | 0.00 |
| 2 | F1-C2-C3-S4 -161°; C2-C3-O5-C6 -180°; C3-O5-C6-C7 177°; O5-C6-C7-C8 148°; C9-C10-C11-F12 -91° | 0.04 |
| 3 | F1-C2-C3-S4 -161°; C2-C3-O5-C6 179°; C3-O5-C6-C7 176°; O5-C6-C7-C8 -53°; C9-C10-C11-F12 -118° | 0.22 |
| 4 | F1-C2-C3-S4 -2°; C2-C3-O5-C6 178°; C3-O5-C6-C7 -82°; O5-C6-C7-C8 -59°; C9-C10-C11-F12 152° | 0.25 |
| 5 | F1-C2-C3-S4 -1°; C2-C3-O5-C6 179°; C3-O5-C6-C7 179°; O5-C6-C7-C8 -85°; C9-C10-C11-F12 -32° | 0.31 |

## FCCC(=S)OCC(F)(F)F

| conformer | shape | relative energy (kcal/mol) |
| --- | --- | --- |
| 1 | F1-C2-C3-C4 61°; C2-C3-C4-S5 -126°; C3-C4-O6-C7 -179°; C4-O6-C7-C8 180°; O6-C7-C8-F9 -179° | 0.00 |
| 2 | F1-C2-C3-C4 -179°; C2-C3-C4-S5 -98°; C3-C4-O6-C7 -179°; C4-O6-C7-C8 180°; O6-C7-C8-F9 -62° | 0.41 |
| 3 | F1-C2-C3-C4 -63°; C2-C3-C4-S5 -67°; C3-C4-O6-C7 -180°; C4-O6-C7-C8 -111°; O6-C7-C8-F9 61° | 1.03 |
| 4 | F1-C2-C3-C4 -179°; C2-C3-C4-S5 -102°; C3-C4-O6-C7 -174°; C4-O6-C7-C8 103°; O6-C7-C8-F9 -180° | 1.36 |
| 5 | F1-C2-C3-C4 66°; C2-C3-C4-S5 86°; C3-C4-O6-C7 -3°; C4-O6-C7-C8 -96°; O6-C7-C8-F9 62° | 8.04 |

## FCCC(=S)OC[C@H]1CO1

| conformer | shape | relative energy (kcal/mol) |
| --- | --- | --- |
| 1 | F1-C2-C3-C4 -64°; C2-C3-C4-S5 -60°; C3-C4-O6-C7 -179°; C4-O6-C7-C8 -84°; O6-C7-C8-C9 -146° | 0.00 |
| 2 | F1-C2-C3-C4 61°; C2-C3-C4-S5 -127°; C3-C4-O6-C7 -179°; C4-O6-C7-C8 -85°; O6-C7-C8-C9 -145° | 0.28 |
| 3 | F1-C2-C3-C4 179°; C2-C3-C4-S5 106°; C3-C4-O6-C7 175°; C4-O6-C7-C8 -175°; O6-C7-C8-C9 -19° | 0.60 |
| 4 | F1-C2-C3-C4 179°; C2-C3-C4-S5 93°; C3-C4-O6-C7 178°; C4-O6-C7-C8 -180°; O6-C7-C8-C9 96° | 0.68 |
| 5 | F1-C2-C3-C4 -179°; C2-C3-C4-S5 -96°; C3-C4-O6-C7 -178°; C4-O6-C7-C8 178°; O6-C7-C8-C9 95° | 0.70 |

## FCCOC(=S)COc1ccccc1

| conformer | shape | relative energy (kcal/mol) |
| --- | --- | --- |
| 1 | F1-C2-C3-O4 -71°; C2-C3-O4-C5 180°; C3-O4-C5-S6 -3°; O4-C5-C7-O8 -23°; C5-C7-O8-C9 -69° | 0.00 |
| 2 | F1-C2-C3-O4 68°; C2-C3-O4-C5 85°; C3-O4-C5-S6 -3°; O4-C5-C7-O8 -26°; C5-C7-O8-C9 -70° | 0.59 |
| 3 | F1-C2-C3-O4 179°; C2-C3-O4-C5 -177°; C3-O4-C5-S6 -4°; O4-C5-C7-O8 -22°; C5-C7-O8-C9 -69° | 0.85 |
| 4 | F1-C2-C3-O4 -71°; C2-C3-O4-C5 -179°; C3-O4-C5-S6 -2°; O4-C5-C7-O8 -43°; C5-C7-O8-C9 179° | 1.96 |
| 5 | F1-C2-C3-O4 69°; C2-C3-O4-C5 -180°; C3-O4-C5-S6 -4°; O4-C5-C7-O8 -38°; C5-C7-O8-C9 -65° | 2.14 |

## FCCOC(=S)CS

| conformer | shape | relative energy (kcal/mol) |
| --- | --- | --- |
| 1 | F1-C2-C3-O4 -66°; C2-C3-O4-C5 -84°; C3-O4-C5-S6 -6°; O4-C5-C7-S8 -75°; C5-C7-S8-H15 63° | 0.00 |
| 2 | F1-C2-C3-O4 68°; C2-C3-O4-C5 -178°; C3-O4-C5-S6 -4°; O4-C5-C7-S8 -72°; C5-C7-S8-H15 64° | 0.01 |
| 3 | F1-C2-C3-O4 67°; C2-C3-O4-C5 86°; C3-O4-C5-S6 -2°; O4-C5-C7-S8 -86°; C5-C7-S8-H15 -66° | 0.08 |
| 4 | F1-C2-C3-O4 -69°; C2-C3-O4-C5 180°; C3-O4-C5-S6 -1°; O4-C5-C7-S8 -71°; C5-C7-S8-H15 69° | 0.12 |
| 5 | F1-C2-C3-O4 175°; C2-C3-O4-C5 86°; C3-O4-C5-S6 4°; O4-C5-C7-S8 85°; C5-C7-S8-H15 67° | 1.01 |

## FCCOC(=S)Cc1ccc(F)cc1

| conformer | shape | relative energy (kcal/mol) |
| --- | --- | --- |
| 1 | F1-C2-C3-O4 -68°; C2-C3-O4-C5 -178°; C3-O4-C5-S6 0°; O4-C5-C7-C8 -75°; C5-C7-C8-C9 -88° | 0.00 |
| 2 | F1-C2-C3-O4 -67°; C2-C3-O4-C5 -85°; C3-O4-C5-S6 -6°; O4-C5-C7-C8 -86°; C5-C7-C8-C9 -103° | 0.06 |
| 3 | F1-C2-C3-O4 -67°; C2-C3-O4-C5 -180°; C3-O4-C5-S6 4°; O4-C5-C7-C8 82°; C5-C7-C8-C9 -78° | 0.06 |
| 4 | F1-C2-C3-O4 67°; C2-C3-O4-C5 85°; C3-O4-C5-S6 -1°; O4-C5-C7-C8 -77°; C5-C7-C8-C9 -92° | 0.40 |